Electron affinities of radicals, computed (gas phase, 298.15 K, ±0.03 eV):

radical: anion, electron affinity (eV)
COC1[C](C(=O)Nc2cc(CO)c3conc3c2)CC1C: COC1[C-](C(=O)Nc2cc(CO)c3conc3c2)CC1C, 2.239
COC1C(C)CC1C(=O)Nc1cc(C[O])c2conc2c1: COC1C(C)CC1C(=O)Nc1cc(C[O-])c2conc2c1, 2.602
COC1[C](C(=O)c2c[nH]cc2F)SCCC1S(N)(=O)=O: COC1[C-](C(=O)c2c[nH]cc2F)SCCC1S(N)(=O)=O, 2.877
COC1C(C)CC1C(=O)[N]c1cc(CO)c2conc2c1: COC1C(C)CC1C(=O)[N-]c1cc(CO)c2conc2c1, 3.148
COC1C(C)C1(B([O])O)N(C)c1ccc2ccccc2c1: COC1C(C)C1(B([O-])O)N(C)c1ccc2ccccc2c1, 3.191
COC1C(C(=O)c2c[nH]cc2F)SCCC1S([NH])(=O)=O: COC1C(C(=O)c2c[nH]cc2F)SCCC1S([NH-])(=O)=O, 3.331
COC1C(C(=O)C2=C[N]C=C2F)SCCC1S(N)(=O)=O: COC1C(C(=O)c2c[n-]cc2F)SCCC1S(N)(=O)=O, 3.367